Computed isomers (isolated molecules, 298.15 K, machine-learned potential, ±0.3 kcal/mol)

**C12H13NO**

| isomer | enthalpy above the lowest of these (kcal/mol) |
| --- | --- |
| C=C[C@@H](N/C=C\C#CC)c1ccco1 | 0.0 |
| C=C[C@@H](N/C=C/C#CC)c1ccco1 | 1.7 |

**C12H12BrF2NO2**

| isomer | enthalpy above the lowest of these (kcal/mol) |
| --- | --- |
| CC(=O)[C@@]1(F)Oc2c(C(C)C)ncc(Br)c2[C@H]1F | 0.0 |
| CC(=O)[C@@]1(F)Oc2c(C(C)C)ncc(Br)c2[C@@H]1F | 0.8 |